**Conformers (computed, isolated molecules, atoms numbered as in the SMILES, hydrogens last, machine-learned potential, ±0.1 kcal/mol)**

O=C(Oc1ncnn1[C@@H](O)C1CCCCC1)c1ccccc1

{"conformer": "1", "shape": "O1-C2-O3-C4 -1°; C2-O3-C4-N5 -96°; N7-N8-C9-O10 130°; N8-C9-O10-H25 -51°; N8-C9-C11-C12 177°; C9 on C11 equatorial", "energy_above_the_lowest_kcal_per_mol": 0.00}
{"conformer": "2", "shape": "O1-C2-O3-C4 5°; C2-O3-C4-N5 94°; N7-N8-C9-O10 -60°; N8-C9-O10-H25 55°; N8-C9-C11-C12 178°; C9 on C11 equatorial", "energy_above_the_lowest_kcal_per_mol": 0.70}
{"conformer": "3", "shape": "O1-C2-O3-C4 4°; C2-O3-C4-N5 90°; N7-N8-C9-O10 -56°; N8-C9-O10-H25 53°; N8-C9-C11-C12 179°; C9 on C11 equatorial", "energy_above_the_lowest_kcal_per_mol": 0.74}
{"conformer": "4", "shape": "O1-C2-O3-C4 -6°; C2-O3-C4-N5 -91°; N7-N8-C9-O10 -41°; N8-C9-O10-H25 47°; N8-C9-C11-C12 -66°; C9 on C11 equatorial", "energy_above_the_lowest_kcal_per_mol": 1.15}
{"conformer": "5", "shape": "O1-C2-O3-C4 0°; C2-O3-C4-N5 96°; N7-N8-C9-O10 -180°; N8-C9-O10-H25 -71°; N8-C9-C11-C12 -64°; C9 on C11 equatorial", "energy_above_the_lowest_kcal_per_mol": 3.35}

O=C(Oc1ncnnc1CCO)c1ccccc1

{"conformer": "1", "shape": "O1-C2-O3-C4 -1°; C2-O3-C4-N5 -103°; N8-C9-C10-C11 3°; C9-C10-C11-O12 -64°; C10-C11-O12-H24 71°; hydrogen bond O12-H···N8 2.18 Å", "energy_above_the_lowest_kcal_per_mol": 0.00}
{"conformer": "2", "shape": "O1-C2-O3-C4 -1°; C2-O3-C4-N5 110°; N8-C9-C10-C11 17°; C9-C10-C11-O12 -68°; C10-C11-O12-H24 66°; hydrogen bond O12-H···N8 2.13 Å", "energy_above_the_lowest_kcal_per_mol": 0.05}
{"conformer": "3", "shape": "O1-C2-O3-C4 -7°; C2-O3-C4-N5 -77°; N8-C9-C10-C11 84°; C9-C10-C11-O12 72°; C10-C11-O12-H24 -75°; hydrogen bond O12-H···O1 2.17 Å", "energy_above_the_lowest_kcal_per_mol": 0.86}
{"conformer": "4", "shape": "O1-C2-O3-C4 0°; C2-O3-C4-N5 -103°; N8-C9-C10-C11 -4°; C9-C10-C11-O12 -179°; C10-C11-O12-H24 -177°", "energy_above_the_lowest_kcal_per_mol": 2.69}

O=C(Oc1ncno1)C1CCC1

{"conformer": "1", "shape": "O1-C2-O3-C4 -4°; C2-O3-C4-N5 -93°; O1-C2-C9-C10 92°", "energy_above_the_lowest_kcal_per_mol": 0.00}
{"conformer": "2", "shape": "O1-C2-O3-C4 2°; C2-O3-C4-N5 92°; O1-C2-C9-C10 82°", "energy_above_the_lowest_kcal_per_mol": 0.10}
{"conformer": "3", "shape": "O1-C2-O3-C4 1°; C2-O3-C4-N5 99°; O1-C2-C9-C10 -66°", "energy_above_the_lowest_kcal_per_mol": 0.19}
{"conformer": "4", "shape": "O1-C2-O3-C4 -2°; C2-O3-C4-N5 99°; O1-C2-C9-C10 -7°", "energy_above_the_lowest_kcal_per_mol": 0.43}

O=C(Oc1ncno1)[C@@H]1CCc2ccc3c(c21)NCC3

{"conformer": "1", "shape": "O1-C2-O3-C4 5°; C2-O3-C4-N5 107°; O1-C2-C9-C10 18°", "energy_above_the_lowest_kcal_per_mol": 0.00}
{"conformer": "2", "shape": "O1-C2-O3-C4 1°; C2-O3-C4-N5 -98°; O1-C2-C9-C10 11°", "energy_above_the_lowest_kcal_per_mol": 0.22}
{"conformer": "3", "shape": "O1-C2-O3-C4 -2°; C2-O3-C4-N5 -95°; O1-C2-C9-C10 -160°", "energy_above_the_lowest_kcal_per_mol": 0.44}
{"conformer": "4", "shape": "O1-C2-O3-C4 -3°; C2-O3-C4-N5 -91°; O1-C2-C9-C10 117°; hydrogen bond N18-H···O1 2.15 Å", "energy_above_the_lowest_kcal_per_mol": 0.90}
{"conformer": "5", "shape": "O1-C2-O3-C4 1°; C2-O3-C4-N5 95°; O1-C2-C9-C10 116°; hydrogen bond N18-H···O1 2.16 Å", "energy_above_the_lowest_kcal_per_mol": 0.92}

O=C(Oc1ncns1)[C@@H]1C[C@H]1O

{"conformer": "1", "shape": "O1-C2-O3-C4 -1°; C2-O3-C4-N5 -180°; O1-C2-C9-C10 32°; C10-C11-O12-H18 -77°", "energy_above_the_lowest_kcal_per_mol": 0.00}
{"conformer": "2", "shape": "O1-C2-O3-C4 4°; C2-O3-C4-N5 91°; O1-C2-C9-C10 27°; C10-C11-O12-H18 155°", "energy_above_the_lowest_kcal_per_mol": 3.57}
{"conformer": "3", "shape": "O1-C2-O3-C4 4°; C2-O3-C4-N5 81°; O1-C2-C9-C10 30°; C10-C11-O12-H18 -79°", "energy_above_the_lowest_kcal_per_mol": 4.37}

O=C(Oc1ncns1)N1CCCCC1

{"conformer": "1", "shape": "O1-C2-O3-C4 0°; C2-O3-C4-N5 179°; O1-C2-N9-C10 -3°", "energy_above_the_lowest_kcal_per_mol": 0.00}
{"conformer": "2", "shape": "O1-C2-O3-C4 13°; C2-O3-C4-N5 79°; O1-C2-N9-C10 -166°", "energy_above_the_lowest_kcal_per_mol": 5.22}
{"conformer": "3", "shape": "O1-C2-O3-C4 9°; C2-O3-C4-N5 89°; O1-C2-N9-C10 -178°", "energy_above_the_lowest_kcal_per_mol": 5.37}